**Calculated geometry (gas phase, Å, at the energy minimum)**

13
C4H4F3NO
F -0.49 -1.68 2.23
C -0.32 1.16 -1.12
C 0.07 -0.10 0.61
N -0.25 1.10 0.35
C -0.11 -0.29 -1.59
H -1.28 1.57 -1.42
H 0.70 -0.41 -2.30
C 0.31 -0.65 2.00
F 0.09 0.27 2.92
F 1.57 -1.07 2.11
O 0.25 -1.00 -0.37
H 0.46 1.84 -1.47
H -1.02 -0.75 -1.97
SMILES: FC(F)(F)C1=NCCO1

14
C5H6N2O
H 1.15 2.15 1.10
C -0.82 1.53 0.32
C 0.62 -1.53 -1.00
H 1.50 -2.01 -0.59
C 0.35 -0.29 -0.20
H -1.76 1.39 0.84
O -0.68 0.46 -0.65
C 0.41 1.36 1.23
H 0.82 -1.26 -2.03
N 1.01 0.08 0.81
H -0.84 2.47 -0.22
N -1.39 -3.20 -0.94
H 0.14 1.31 2.28
C -0.51 -2.46 -0.97
SMILES: N#CCC1=NCCO1

14
C3H6BNO3
B -0.01 -0.27 -2.02
C 0.66 0.62 1.56
C -0.06 -0.09 -0.45
H 0.59 1.63 1.95
H -0.54 -1.05 2.34
O 0.93 0.34 -2.77
O -0.94 -1.05 -2.61
N -0.92 -0.64 0.31
H 1.53 0.86 -2.23
H 1.52 0.12 2.00
C -0.64 -0.19 1.68
H -1.48 0.41 2.04
H -1.53 -1.41 -1.95
O 0.89 0.71 0.13
SMILES: OB(O)C1=NCCO1

14
C4H7NO2
H -1.28 -0.32 2.29
O 1.95 -0.19 -2.00
C -1.11 0.26 1.39
O 0.31 0.36 1.18
H 2.17 1.26 -0.55
C -1.63 -0.40 0.11
H 2.56 -0.38 -0.05
H -1.50 1.27 1.53
H 1.05 -0.45 -2.26
C 1.88 0.21 -0.66
N -0.49 -0.35 -0.81
H -2.49 0.12 -0.32
C 0.50 0.06 -0.12
H -1.92 -1.44 0.26
SMILES: OCC1=NCCO1